## Bonds broken and formed, calculated (isolated molecules, 298.15 K, bond dissociation enthalpies in kcal/mol, ±0.6 kcal/mol)

N#CCC(=O)Nc1cccc(Cl)c1 + hydrogen chloride (Cl) -> N#CCC(=O)Nc1cccc(Cl)c1Cl + hydrogen ([H][H])
Broken: C-H in N#CCC(=O)Nc1cccc(Cl)c1 115.0, Cl-H in hydrogen chloride (Cl) 103.0
Formed: C-Cl in N#CCC(=O)Nc1cccc(Cl)c1Cl 97.1, H-H in hydrogen ([H][H]) 104.1
ΔH = 218.0 - 201.2 = 16.8 kcal/mol